**Computed reaction enthalpies from bond strengths (isolated molecules, 298.15 K, bond dissociation enthalpies in kcal/mol, ±0.6 kcal/mol)**

O=C(O)c1cccc(C(=O)Cc2ccccc2)c1 + N (ammonia) -> NCC(=O)c1cccc(C(=O)O)c1 + c1ccccc1 (benzene): ΔH 11.3 kcal/mol
  broken: C-C in O=C(O)c1cccc(C(=O)Cc2ccccc2)c1 97.4, N-H in N (ammonia) 107.2
  formed: C-N in NCC(=O)c1cccc(C(=O)O)c1 80.7, C-H in c1ccccc1 (benzene) 112.6

O=CCC(=O)c1cccc(C(=O)O)c1 + O (water) -> O=CCC(=O)c1cccc(O)c1 + O=CO (formic acid): ΔH 14.5 kcal/mol
  broken: C-C in O=CCC(=O)c1cccc(C(=O)O)c1 106.3, O-H in O (water) 118.6
  formed: C-O in O=CCC(=O)c1cccc(O)c1 112.0, C-H in O=CO (formic acid) 98.4

O=CCC(=O)c1cccc(C(F)(F)F)c1 + CCl (chloromethane) -> CC=O (acetaldehyde) + O=C(CCl)c1cccc(C(F)(F)F)c1: ΔH -0.1 kcal/mol
  broken: C-C in O=CCC(=O)c1cccc(C(F)(F)F)c1 75.9, C-Cl in CCl (chloromethane) 83.6
  formed: C-C in CC=O (acetaldehyde) 84.4, C-Cl in O=C(CCl)c1cccc(C(F)(F)F)c1 75.2

O=CCC(=O)c1cccc(C2CC2)c1 + Cl (hydrogen chloride) -> O=CCC(=O)c1cc(C2CC2)ccc1Cl + [H][H] (hydrogen): ΔH 19.7 kcal/mol
  broken: C-H in O=CCC(=O)c1cccc(C2CC2)c1 112.4, Cl-H in Cl (hydrogen chloride) 103.0
  formed: C-Cl in O=CCC(=O)c1cc(C2CC2)ccc1Cl 91.6, H-H in [H][H] (hydrogen) 104.1

O=CCC(=O)c1cccc(CO)c1 + N (ammonia) -> NC(=O)CC(=O)c1cccc(CO)c1 + [H][H] (hydrogen): ΔH -8.4 kcal/mol
  broken: C-H in O=CCC(=O)c1cccc(CO)c1 89.5, N-H in N (ammonia) 107.2
  formed: C-N in NC(=O)CC(=O)c1cccc(CO)c1 101.0, H-H in [H][H] (hydrogen) 104.1